## Calculated conformers (gas phase, atoms numbered as in the SMILES, hydrogens last, ±0.4 kJ/mol)

### C=C[C@@H](O)C[C@@H](C=C)C(F)(F)F

{"conformer": "1", "shape": "C1-C2-C3-O4 120°; C2-C3-O4-H17 -55°; C2-C3-C5-C6 64°; C3-C5-C6-C7 65°; C5-C6-C7-C8 -121°", "energy_above_the_lowest_kj_per_mol": 0.00}
{"conformer": "2", "shape": "C1-C2-C3-O4 121°; C2-C3-O4-H17 -57°; C2-C3-C5-C6 -175°; C3-C5-C6-C7 165°; C5-C6-C7-C8 -116°", "energy_above_the_lowest_kj_per_mol": 3.67}
{"conformer": "3", "shape": "C1-C2-C3-O4 -9°; C2-C3-O4-H17 -61°; C2-C3-C5-C6 -179°; C3-C5-C6-C7 164°; C5-C6-C7-C8 -117°", "energy_above_the_lowest_kj_per_mol": 5.24}
{"conformer": "4", "shape": "C1-C2-C3-O4 124°; C2-C3-O4-H17 -58°; C2-C3-C5-C6 -174°; C3-C5-C6-C7 168°; C5-C6-C7-C8 7°", "energy_above_the_lowest_kj_per_mol": 6.00}
{"conformer": "5", "shape": "C1-C2-C3-O4 -2°; C2-C3-O4-H17 -57°; C2-C3-C5-C6 -59°; C3-C5-C6-C7 97°; C5-C6-C7-C8 -120°", "energy_above_the_lowest_kj_per_mol": 9.41}

### C=C[C@@H](O)C[C@H](C=C)C(F)(F)F

{"conformer": "1", "shape": "C1-C2-C3-O4 120°; C2-C3-O4-H17 -54°; C2-C3-C5-C6 -179°; C3-C5-C6-C7 -66°; C5-C6-C7-C8 114°", "energy_above_the_lowest_kj_per_mol": 0.00}
{"conformer": "2", "shape": "C1-C2-C3-O4 -10°; C2-C3-O4-H17 -58°; C2-C3-C5-C6 177°; C3-C5-C6-C7 -66°; C5-C6-C7-C8 114°", "energy_above_the_lowest_kj_per_mol": 1.44}
{"conformer": "3", "shape": "C1-C2-C3-O4 121°; C2-C3-O4-H17 -56°; C2-C3-C5-C6 178°; C3-C5-C6-C7 72°; C5-C6-C7-C8 118°", "energy_above_the_lowest_kj_per_mol": 12.06}
{"conformer": "4", "shape": "C1-C2-C3-O4 126°; C2-C3-O4-H17 62°; C2-C3-C5-C6 -52°; C3-C5-C6-C7 -63°; C5-C6-C7-C8 122°", "energy_above_the_lowest_kj_per_mol": 12.23}
{"conformer": "5", "shape": "C1-C2-C3-O4 -128°; C2-C3-O4-H17 52°; C2-C3-C5-C6 -176°; C3-C5-C6-C7 -58°; C5-C6-C7-C8 -100°", "energy_above_the_lowest_kj_per_mol": 15.03}

### CSc1ccc(-c2ccco2)o1

{"conformer": "1", "shape": "C1-S2-C3-C4 115°; C5-C6-C7-C8 -180°", "energy_above_the_lowest_kj_per_mol": 0.00}
{"conformer": "2", "shape": "C1-S2-C3-C4 0°; C5-C6-C7-C8 178°", "energy_above_the_lowest_kj_per_mol": 4.86}
{"conformer": "3", "shape": "C1-S2-C3-C4 116°; C5-C6-C7-C8 -6°", "energy_above_the_lowest_kj_per_mol": 7.12}
{"conformer": "4", "shape": "C1-S2-C3-C4 -179°; C5-C6-C7-C8 180°", "energy_above_the_lowest_kj_per_mol": 8.40}

### O=Cc1nc2ccc(Cl)cc2[nH]1

{"conformer": "1", "shape": "O1-C2-C3-N4 180°", "energy_above_the_lowest_kj_per_mol": 0.00}
{"conformer": "2", "shape": "O1-C2-C3-N4 0°", "energy_above_the_lowest_kj_per_mol": 28.85}

### CP(C)c1ccccc1NC(=O)[C@@H]1SCC[C@@H]1O

{"conformer": "1", "shape": "C1-P2-C4-C5 -51°; C8-C9-N10-C11 18°; C9-N10-C11-O12 -2°; N10-C11-C13-S14 5°; C16-C17-O18-H36 -103°; hydrogen bond O18-H···O12 1.88 Å", "energy_above_the_lowest_kj_per_mol": 0.00}
{"conformer": "2", "shape": "C1-P2-C4-C5 -53°; C8-C9-N10-C11 11°; C9-N10-C11-O12 0°; N10-C11-C13-S14 -5°; C16-C17-O18-H36 176°; hydrogen bond O18-H···O12 2.23 Å", "energy_above_the_lowest_kj_per_mol": 0.64}
{"conformer": "3", "shape": "C1-P2-C4-C5 40°; C8-C9-N10-C11 15°; C9-N10-C11-O12 -7°; N10-C11-C13-S14 -63°; C16-C17-O18-H36 -166°; hydrogen bond O18-H···O12 1.89 Å", "energy_above_the_lowest_kj_per_mol": 1.52}
{"conformer": "4", "shape": "C1-P2-C4-C5 123°; C8-C9-N10-C11 33°; C9-N10-C11-O12 -2°; N10-C11-C13-S14 0°; C16-C17-O18-H36 174°", "energy_above_the_lowest_kj_per_mol": 7.98}
{"conformer": "5", "shape": "C1-P2-C4-C5 -3°; C8-C9-N10-C11 0°; C9-N10-C11-O12 -5°; N10-C11-C13-S14 23°; C16-C17-O18-H36 -66°", "energy_above_the_lowest_kj_per_mol": 10.67}